Geometry and vibrations of C#Cc1ccc([N+](=O)[O-])s1, C6H3NO2S, computed (isolated molecules, Å, at the energy minimum):

Harmonic vibrations (cm^-1): 76, 96, 116, 210, 212, 355, 388, 452, 506, 508, 572, 581, 627, 680, 703, 744, 766, 829, 834, 924, 1043, 1153, 1165, 1247, 1365, 1388, 1470, 1565, 1589, 2168, 3236, 3254, 3461
Zero-point energy: 205.1 kJ/mol
Entropy at 298.15 K (vibrations below 60 cm^-1 counted as 60): 389.2 J/(mol K)
Rotational constants (GHz): 3.624, 0.709, 0.593

13
C#Cc1ccc([N+](=O)[O-])s1
O 3.4713 0.4682 0.8606
N 2.6530 0.9357 0.0835
H -4.4665 -0.1206 -1.5922
C -2.3442 -0.1095 -0.7908
C -3.4721 -0.1130 -1.2200
O 2.8662 1.8306 -0.7262
H 1.5098 -1.0862 1.6646
C 1.3226 0.3949 0.1152
S 0.1365 1.0070 -0.9512
C 0.8793 -0.6012 0.9381
C -1.0175 -0.0937 -0.2980
C -0.4817 -0.8832 0.6962
H -1.0568 -1.6291 1.2201